Conformers (computed, gas phase, atoms numbered as in the SMILES, hydrogens last, ±0.1 kcal/mol)

**NC[C@H](Oc1ccccc1)[C@@]1(N)CNSC1**

| conformer | shape | relative energy (kcal/mol) |
| --- | --- | --- |
| 1 | H17-N1-C2-C3 -176°; N1-C2-C3-O4 -63°; C2-C3-O4-C5 127°; C3-O4-C5-C6 139°; C2-C3-C11-N12 63° | 0.00 |
| 2 | H17-N1-C2-C3 -174°; N1-C2-C3-O4 68°; C2-C3-O4-C5 81°; C3-O4-C5-C6 -180°; C2-C3-C11-N12 -45° | 1.75 |
| 3 | H17-N1-C2-C3 -175°; N1-C2-C3-O4 -62°; C2-C3-O4-C5 122°; C3-O4-C5-C6 -39°; C2-C3-C11-N12 -59° | 2.16 |
| 4 | H17-N1-C2-C3 156°; N1-C2-C3-O4 -76°; C2-C3-O4-C5 124°; C3-O4-C5-C6 138°; C2-C3-C11-N12 61° | 2.38 |
| 5 | H17-N1-C2-C3 59°; N1-C2-C3-O4 -167°; C2-C3-O4-C5 81°; C3-O4-C5-C6 -122°; C2-C3-C11-N12 59° | 3.28 |

**NC[C@](S)(Cl)N(CCl)c1nocc1OC(F)(F)F**

| conformer | shape | relative energy (kcal/mol) |
| --- | --- | --- |
| 1 | H19-N1-C2-C3 -56°; N1-C2-C3-S4 179°; C2-C3-S4-H23 65°; C2-C3-N6-C7 159°; C3-N6-C7-Cl8 -100° | 0.00 |
| 2 | H19-N1-C2-C3 52°; N1-C2-C3-S4 -66°; C2-C3-S4-H23 -69°; C2-C3-N6-C7 -167°; C3-N6-C7-Cl8 97° | 0.70 |
| 3 | H19-N1-C2-C3 63°; N1-C2-C3-S4 -57°; C2-C3-S4-H23 -163°; C2-C3-N6-C7 51°; C3-N6-C7-Cl8 -95° | 1.60 |
| 4 | H19-N1-C2-C3 59°; N1-C2-C3-S4 57°; C2-C3-S4-H23 -83°; C2-C3-N6-C7 174°; C3-N6-C7-Cl8 133° | 1.94 |
| 5 | H19-N1-C2-C3 177°; N1-C2-C3-S4 -67°; C2-C3-S4-H23 -173°; C2-C3-N6-C7 26°; C3-N6-C7-Cl8 80° | 2.23 |

**NC[C@H](S)c1c(F)c[nH]c1F**

| conformer | shape | relative energy (kcal/mol) |
| --- | --- | --- |
| 1 | H12-N1-C2-C3 -177°; N1-C2-C3-S4 -61°; C2-C3-S4-H17 -71°; C2-C3-C5-C6 61° | 0.00 |
| 2 | H12-N1-C2-C3 62°; N1-C2-C3-S4 -175°; C2-C3-S4-H17 -64°; C2-C3-C5-C6 -117° | 0.56 |
| 3 | H12-N1-C2-C3 59°; N1-C2-C3-S4 -179°; C2-C3-S4-H17 57°; C2-C3-C5-C6 -125° | 0.80 |
| 4 | H12-N1-C2-C3 -164°; N1-C2-C3-S4 -59°; C2-C3-S4-H17 71°; C2-C3-C5-C6 -130° | 0.91 |
| 5 | H12-N1-C2-C3 60°; N1-C2-C3-S4 -63°; C2-C3-S4-H17 176°; C2-C3-C5-C6 55° | 1.43 |

**NC[C@H](c1ccc(CCO)cc1Cl)[C@H](O)C(=O)c1ccccn1**

| conformer | shape | relative energy (kcal/mol) |
| --- | --- | --- |
| 1 | H24-N1-C2-C3 -162°; N1-C2-C3-C4 -167°; C2-C3-C4-C5 -54°; C6-C7-C8-C9 -89°; C7-C8-C9-O10 -180°; hydrogen bond O15-H···O17 1.93 Å | 0.00 |
| 2 | H24-N1-C2-C3 -51°; N1-C2-C3-C4 -166°; C2-C3-C4-C5 -60°; C6-C7-C8-C9 -82°; C7-C8-C9-O10 -61°; hydrogen bond N1-H···O15 2.26 Å; hydrogen bond O15-H···N23 1.97 Å | 0.69 |
| 3 | H24-N1-C2-C3 -161°; N1-C2-C3-C4 -163°; C2-C3-C4-C5 -99°; C6-C7-C8-C9 8°; C7-C8-C9-O10 178°; hydrogen bond O15-H···O17 1.92 Å | 1.01 |
| 4 | H24-N1-C2-C3 -66°; N1-C2-C3-C4 -62°; C2-C3-C4-C5 -28°; C6-C7-C8-C9 93°; C7-C8-C9-O10 -62°; hydrogen bond O15-H···N23 2.01 Å | 2.07 |
| 5 | H24-N1-C2-C3 -64°; N1-C2-C3-C4 -63°; C2-C3-C4-C5 -67°; C6-C7-C8-C9 -85°; C7-C8-C9-O10 -63°; hydrogen bond O15-H···N23 2.00 Å | 2.67 |

**NC[C@H](c1ccc(CCO)cc1Cl)[C@@H](O)C(=O)c1ccccn1**

| conformer | shape | relative energy (kcal/mol) |
| --- | --- | --- |
| 1 | H24-N1-C2-C3 53°; N1-C2-C3-C4 -63°; C2-C3-C4-C5 -25°; C6-C7-C8-C9 -101°; C7-C8-C9-O10 65°; hydrogen bond O15-H···O17 2.01 Å | 0.00 |
| 2 | H24-N1-C2-C3 -55°; N1-C2-C3-C4 -59°; C2-C3-C4-C5 -58°; C6-C7-C8-C9 -162°; C7-C8-C9-O10 58°; hydrogen bond O15-H···O17 1.97 Å | 0.01 |
| 3 | H24-N1-C2-C3 -41°; N1-C2-C3-C4 -155°; C2-C3-C4-C5 -41°; C6-C7-C8-C9 -85°; C7-C8-C9-O10 180°; hydrogen bond O15-H···O17 2.08 Å | 0.76 |
| 4 | H24-N1-C2-C3 -66°; N1-C2-C3-C4 -60°; C2-C3-C4-C5 -58°; C6-C7-C8-C9 155°; C7-C8-C9-O10 72°; hydrogen bond O15-H···O17 1.97 Å | 1.07 |
| 5 | H24-N1-C2-C3 -67°; N1-C2-C3-C4 62°; C2-C3-C4-C5 -97°; C6-C7-C8-C9 -89°; C7-C8-C9-O10 67°; hydrogen bond O15-H···N1 1.88 Å | 1.74 |

**NC[C@]1(C#CS(N)(=O)=O)CC[C@H]2[C@H](B(O)O)CSC[C@@]2(C(N)=O)C1**

| conformer | shape | relative energy (kcal/mol) |
| --- | --- | --- |
| 1 | H25-N1-C2-C3 -170°; N1-C2-C3-C4 -60°; C5-S6-N7-H29 -66°; C12-C13-B14-O15 -131°; C13-B14-O15-H37 -177°; C2 on C3 equatorial; C4 on C3 axial; C13 on C12 equatorial; C19 on C20 axial; C21 on C20 equatorial; C11 on C12 axial; B14 on C13 axial; C21 on C20 axial; C24 on C20 equatorial | 0.00 |
| 2 | H25-N1-C2-C3 168°; N1-C2-C3-C4 59°; C5-S6-N7-H29 -68°; C12-C13-B14-O15 -58°; C13-B14-O15-H37 1°; hydrogen bond O15-H···O23 2.24 Å | 2.81 |
| 3 | H25-N1-C2-C3 -69°; N1-C2-C3-C4 -60°; C5-S6-N7-H29 67°; C12-C13-B14-O15 -57°; C13-B14-O15-H37 0° | 5.13 |
| 4 | H25-N1-C2-C3 -50°; N1-C2-C3-C4 57°; C5-S6-N7-H29 -67°; C12-C13-B14-O15 -71°; C13-B14-O15-H37 179° | 5.43 |
| 5 | H25-N1-C2-C3 -180°; N1-C2-C3-C4 -67°; C5-S6-N7-H29 -67°; C12-C13-B14-O15 -62°; C13-B14-O15-H37 -179° | 6.43 |